Star of single atoms of Al, Cl and H, Al7H7Cl6, computed

Start (Å):
H -0.54 3.95 0.00
Al -0.91 2.54 -0.04
Cl -1.43 0.92 -0.06
H -1.85 -0.45 0.03
Al -2.36 -1.83 0.03
Cl -2.90 -3.51 -0.08
H -1.32 -3.17 0.14
Al -0.15 -2.33 -0.04
Cl 1.11 -1.25 -0.10
H 2.41 -0.34 -0.02
Al 3.73 0.52 -0.07
Cl 4.91 1.52 -0.18
H 2.23 1.67 0.09
Al 0.80 1.69 -0.00
Cl -2.34 1.68 0.10
H -3.95 1.69 -0.11
Al -3.61 0.47 -0.11
Cl 1.47 -3.10 -0.04
H 2.67 -3.97 -0.00
Al 2.39 -1.94 0.03

Relaxed: Al5H5Cl4 and Al2H2Cl2
Energy released: 11035 kJ/mol, ±2%

Relaxed positions (Å):
H -0.08 2.33 -3.79
Al -0.17 1.45 -2.50
Cl -1.05 -0.57 -3.03
H -1.37 -1.24 1.38
Al -2.76 -1.67 0.37
Cl -4.29 -1.71 1.84
H -0.82 -3.98 2.13
Al -0.45 -2.64 1.44
Cl 1.20 -1.71 2.69
H 3.35 0.19 1.60
Al 3.08 1.80 1.15
Cl 3.95 3.08 2.54
H 1.15 0.18 0.61
Al 1.66 1.10 -0.75
Cl -2.02 2.02 -1.31
H -4.07 0.09 -2.64
Al -2.88 -0.14 -1.65
Cl 0.75 -2.58 -0.42
H 2.81 -0.16 -0.83
Al 2.39 -1.08 0.71

Heated to 2200 K, 1.5 ps at each temperature: Al2H2Cl, AlHCl2, 2 AlHCl, AlH2 and AlCl